Bond lengths and angles, calculated (gas phase, atoms numbered as in the SMILES, hydrogens last)

CC(=O)O[C@@H](N)C[SiH3]

bond: length (Å)
- C1-C2: 1.500
- C2=O3: 1.207
- C2-O4: 1.343
- O4-C5: 1.471
- C5-N6: 1.420
- C5-C7: 1.516
- C7-Si8: 1.880

angle: value (degrees)
- C1-C2-O3: 125.0
- C1-C2-O4: 111.4
- O3-C2-O4: 123.6
- C2-O4-C5: 115.4
- O4-C5-N6: 113.8
- O4-C5-C7: 104.7
- N6-C5-C7: 112.1
- C5-C7-Si8: 115.5

CC(=O)O[C@@H](N)Cc1ccco1

bond: length (Å)
- C1-C2: 1.499
- C2=O3: 1.206
- C2-O4: 1.344
- O4-C5: 1.461
- C5-N6: 1.420
- C5-C7: 1.526
- C7-C8: 1.485
- C8:C9: 1.359
- C9:C10: 1.433
- C10:C11: 1.354
- C11:O12: 1.360
- O12:C8: 1.365

angle: value (degrees)
- C1-C2-O3: 125.2
- C1-C2-O4: 111.0
- O3-C2-O4: 123.7
- C2-O4-C5: 116.4
- O4-C5-N6: 109.3
- O4-C5-C7: 109.1
- N6-C5-C7: 111.1
- C5-C7-C8: 112.9
- C7-C8-C9: 133.4
- C7-C8-O12: 116.7
- C9-C8-O12: 109.8
- C8-C9-C10: 106.6
- C9-C10-C11: 105.9
- C10-C11-O12: 110.7

CC(=O)OC[C@@H](N)C1CCC1

bond: length (Å)
- C1-C2: 1.500
- C2=O3: 1.204
- C2-O4: 1.347
- O4-C5: 1.442
- C5-C6: 1.515
- C6-N7: 1.461
- C6-C8: 1.517
- C8-C9: 1.546
- C9-C10: 1.544
- C10-C11: 1.545
- C11-C8: 1.547

angle: value (degrees)
- C1-C2-O3: 125.2
- C1-C2-O4: 110.5
- O3-C2-O4: 124.3
- C2-O4-C5: 117.2
- O4-C5-C6: 110.0
- C5-C6-N7: 108.7
- C5-C6-C8: 112.2
- N7-C6-C8: 114.4
- C6-C8-C9: 119.1
- C6-C8-C11: 117.9
- C9-C8-C11: 88.3
- C8-C9-C10: 88.3
- C9-C10-C11: 88.4
- C10-C11-C8: 88.2

CC(=O)OC[C@@H](N)[N+](=O)[O-]

bond: length (Å)
- C1-C2: 1.495
- C2=O3: 1.202
- C2-O4: 1.356
- O4-C5: 1.423
- C5-C6: 1.521
- C6-N7: 1.414
- C6-N8: 1.536
- N8=O9: 1.220
- N8-O10: 1.220

angle: value (degrees)
- C1-C2-O3: 126.4
- C1-C2-O4: 110.7
- O3-C2-O4: 122.8
- C2-O4-C5: 115.3
- O4-C5-C6: 112.2
- C5-C6-N7: 109.6
- C5-C6-N8: 106.1
- N7-C6-N8: 113.3
- C6-N8-O9: 117.2
- C6-N8-O10: 117.0
- O9-N8-O10: 125.8

CC(C)(C)[C@@H](N)CCCl

bond: length (Å)
- C1-C2: 1.529
- C2-C3: 1.527
- C2-C4: 1.530
- C2-C5: 1.551
- C5-N6: 1.463
- C5-C7: 1.527
- C7-C8: 1.514
- C8-Cl9: 1.795

angle: value (degrees)
- C1-C2-C3: 109.1
- C1-C2-C4: 107.9
- C1-C2-C5: 108.9
- C3-C2-C4: 109.3
- C3-C2-C5: 111.9
- C4-C2-C5: 109.7
- C2-C5-N6: 115.6
- C2-C5-C7: 113.6
- N6-C5-C7: 107.1
- C5-C7-C8: 112.7
- C7-C8-Cl9: 111.3